**Tautomeric equilibria, computed (gas phase, 298.15 K, from a machine-learned potential, ±0.5 kcal/mol)**

tautomer A,tautomer B,ΔH (A to B) (kcal/mol),ΔG (A to B) (kcal/mol)
CC(=CO)C(F)(F)F,CC(C=O)C(F)(F)F,-6.2,-6.1
COC(=O)N1CC(C2CC2)C=C1O,COC(=O)N1CC(C2CC2)CC1=O,-15.7,-16.3
CC=C1C=CC=C(C2CC2)N1,CCc1cccc(C2CC2)n1,-23.2,-22.7
CC=CC1=CC=CC(=S)C1,CC=Cc1cccc(S)c1,-21.2,-21.8
CC(O)=CC(=O)Nc1cccc(C=O)c1,CC(=O)CC(=O)Nc1cccc(C=O)c1,0.4,-0.5
CC(=O)CC(O)=Nc1cccc(C=O)c1,CC(=O)CC(=O)Nc1cccc(C=O)c1,-12.3,-12.3
CC(O)=CC(O)=Nc1cccc(C=O)c1,CC(=O)CC(=O)Nc1cccc(C=O)c1,-10.9,-11.9
N#Cc1cc[nH]c(=S)c1,N#Cc1ccnc(S)c1,-2.2,-2.5